## Tautomeric equilibria (calculated, gas phase, 298.15 K, ±0.6 kcal/mol)

tautomer A,tautomer B,ΔH (A to B) (kcal/mol),ΔG (A to B) (kcal/mol)
OC=COc1cccc(Cl)c1,O=CCOc1cccc(Cl)c1,-4.8,-5.5
OC=COc1cccc(F)c1,O=CCOc1cccc(F)c1,-4.8,-4.9
O=[N+]([O-])c1cccc(OC=CO)c1,O=CCOc1cccc([N+](=O)[O-])c1,-4.9,-5.6
O=Cc1cccc(OC=C(O)O)c1,O=Cc1cccc(OCC(=O)O)c1,-23.5,-22.7
[O-][N+](O)=COc1cccc(-c2ccccc2)c1,O=[N+]([O-])COc1cccc(-c2ccccc2)c1,-15.3,-14.8
[O-][N+](O)=COc1cccc(C(F)(F)F)c1,O=[N+]([O-])COc1cccc(C(F)(F)F)c1,-15.4,-14.8
[O-][N+](O)=COc1cccc(CO)c1,O=[N+]([O-])COc1cccc(CO)c1,-15.9,-15.1
O=C1C=CC=C(OC=[N+]([O-])O)C1,O=[N+]([O-])COc1cccc(O)c1,-31.3,-30.3
O=C1C=CC=C(OC[N+](=O)[O-])C1,O=[N+]([O-])COc1cccc(O)c1,-15.7,-15.0
[O-][N+](O)=COc1cccc(O)c1,O=[N+]([O-])COc1cccc(O)c1,-15.4,-14.8